**Geometry and vibrations, computed (gas phase, Å, at the energy minimum)**

NC(=O)c1ncco1, C4H4N2O2:

12
C4H4N2O2
N 2.312 -0.101 -0.262
C 1.200 -0.218 -1.019
O 1.179 -0.441 -2.210
C -0.047 -0.039 -0.222
N -0.133 0.198 1.049
C -1.496 0.277 1.287
C -2.150 0.079 0.120
O -1.227 -0.125 -0.859
H 3.206 -0.219 -0.700
H 2.234 0.070 0.724
H -1.896 0.468 2.265
H -3.182 0.051 -0.173

Frequencies (harmonic, cm-1): 68, 186, 204, 248, 400, 510, 574, 624, 673, 675, 782, 800, 880, 931, 958, 1098, 1117, 1146, 1163, 1248, 1347, 1445, 1539, 1588, 1619, 1786, 3279, 3310, 3603, 3749
Zero-point energy: 224.6 kJ/mol
Entropy at 298.15 K (vibrations below 60 cm^-1 counted as 60): 344.9 J/(mol K)
Rotational constants (GHz): 5.254, 1.713, 1.292

NCc1coc(-c2ccccc2)n1, C10H10N2O:

23
C10H10N2O
N 4.145 -0.440 -0.390
C 3.519 0.872 -0.529
C 2.043 0.835 -0.746
C 1.295 1.294 -1.773
O -0.017 0.998 -1.519
C 0.009 0.357 -0.326
C -1.256 -0.103 0.235
C -2.459 0.109 -0.438
C -3.651 -0.341 0.115
C -3.648 -1.003 1.338
C -2.447 -1.214 2.010
C -1.253 -0.768 1.463
N 1.197 0.231 0.178
H 3.974 -0.986 -1.225
H 3.693 -0.938 0.367
H 3.993 1.403 -1.354
H 3.730 1.438 0.379
H 1.506 1.814 -2.688
H -2.456 0.624 -1.388
H -4.581 -0.176 -0.409
H -4.577 -1.353 1.766
H -2.443 -1.728 2.961
H -0.313 -0.923 1.972

Frequencies (harmonic, cm-1): 38, 66, 93, 119, 162, 233, 280, 325, 351, 408, 430, 476, 499, 624, 634, 689, 703, 721, 743, 777, 794, 864, 892, 922, 946, 950, 996, 1009, 1010, 1018, 1046, 1086, 1104, 1111, 1140, 1164, 1174, 1197, 1247, 1320, 1323, 1353, 1371, 1384, 1402, 1484, 1491, 1525, 1599, 1635, 1637, 1661, 1671, 3058, 3104, 3185, 3195, 3204, 3212, 3215, 3296, 3496, 3578
Zero-point energy: 487.1 kJ/mol
Entropy at 298.15 K (vibrations below 60 cm^-1 counted as 60): 434.0 J/(mol K)
Rotational constants (GHz): 2.262, 0.416, 0.359

NCc1coc(C2CC2)n1, C7H10N2O:

20
C7H10N2O
N 2.842 1.677 0.398
C 1.935 1.362 1.500
C 0.951 0.281 1.203
C 0.752 -0.912 1.803
O -0.267 -1.559 1.149
C -0.630 -0.701 0.168
C -1.707 -1.121 -0.728
C -2.524 -0.048 -1.402
C -1.552 -0.846 -2.207
N 0.048 0.400 0.145
H 2.292 1.940 -0.410
H 3.349 0.843 0.131
H 2.524 1.084 2.373
H 1.394 2.274 1.755
H 1.194 -1.421 2.638
H -2.204 -2.032 -0.436
H -3.577 -0.240 -1.530
H -2.250 0.968 -1.162
H -1.934 -1.591 -2.886
H -0.636 -0.359 -2.503

Frequencies (harmonic, cm-1): 29, 75, 107, 148, 197, 251, 336, 367, 429, 458, 605, 665, 727, 757, 772, 800, 834, 891, 913, 922, 925, 975, 1008, 1064, 1093, 1110, 1116, 1127, 1129, 1163, 1204, 1214, 1225, 1274, 1338, 1377, 1399, 1452, 1467, 1490, 1514, 1626, 1642, 1671, 3057, 3104, 3153, 3156, 3207, 3245, 3258, 3297, 3495, 3577
Zero-point energy: 439.2 kJ/mol
Entropy at 298.15 K (vibrations below 60 cm^-1 counted as 60): 402.2 J/(mol K)
Rotational constants (GHz): 2.675, 0.836, 0.693

NCc1coc(C=O)n1, C5H6N2O2:

15
C5H6N2O2
N 1.526 -1.198 1.825
C 0.889 -1.629 0.586
C 0.245 -0.532 -0.197
C 0.484 -0.089 -1.457
O -0.347 0.957 -1.722
C -1.058 1.099 -0.587
C -2.076 2.158 -0.490
O -2.330 2.926 -1.384
N -0.758 0.254 0.350
H 2.245 -0.515 1.623
H 0.843 -0.731 2.407
H 1.630 -2.128 -0.037
H 0.132 -2.372 0.839
H 1.157 -0.382 -2.240
H -2.584 2.180 0.484

Frequencies (harmonic, cm-1): 70, 85, 154, 191, 249, 280, 346, 432, 498, 646, 688, 742, 784, 805, 891, 912, 975, 1005, 1010, 1114, 1145, 1161, 1242, 1323, 1369, 1383, 1394, 1404, 1491, 1571, 1621, 1671, 1763, 3004, 3061, 3108, 3296, 3500, 3584
Zero-point energy: 298.9 kJ/mol
Entropy at 298.15 K (vibrations below 60 cm^-1 counted as 60): 378.0 J/(mol K)
Rotational constants (GHz): 4.822, 0.922, 0.807